Geometry and vibrations of CC(=O)O/C=C(\O)Cc1ccc(C#N)cc1, C12H11NO3, computed (gas phase, Å, at the energy minimum)

27
CC(=O)O/C=C(\O)Cc1ccc(C#N)cc1 C12H11NO3
C -1.757 -3.046 1.738
C 0.543 1.844 -0.743
N -2.791 -5.419 1.881
H 2.405 0.349 -0.516
C -0.649 -0.490 1.584
H -2.047 -0.162 -0.011
C 1.112 2.647 -2.871
O 1.915 0.222 0.303
H 2.262 1.523 -4.262
C -0.722 -2.682 2.600
H -0.309 2.496 -0.805
H -0.355 -3.394 3.325
H 0.629 -1.127 3.182
H 0.553 1.095 2.368
C 0.820 1.027 0.272
C -0.046 0.890 1.479
O 1.436 1.860 -1.808
C 2.166 2.554 -3.930
C -2.328 -4.359 1.818
O 0.114 3.309 -2.919
H -3.040 -2.423 0.133
C -1.681 -0.867 0.724
C -2.238 -2.134 0.796
H 3.126 2.863 -3.520
H 1.893 3.192 -4.762
C -0.176 -1.409 2.517
H -0.835 1.640 1.427

Vibrational wavenumbers, cm⁻¹: 10, 19, 36, 59, 68, 89, 110, 129, 151, 247, 262, 288, 299, 375, 407, 421, 434, 460, 486, 549, 554, 572, 603, 645, 655, 665, 710, 760, 776, 830, 854, 867, 902, 941, 972, 976, 990, 1010, 1042, 1071, 1123, 1132, 1182, 1198, 1200, 1219, 1231, 1262, 1312, 1326, 1350, 1358, 1410, 1413, 1445, 1476, 1481, 1488, 1548, 1615, 1660, 1762, 1820, 2281, 3053, 3066, 3108, 3141, 3180, 3185, 3189, 3209, 3210, 3273, 3800
Zero-point energy: 130.1 kcal/mol
Entropy at 298.15 K (vibrations below 60 cm^-1 counted as 60): 531.9 J/(mol K)
Rotational constants (GHz): 1.299, 0.195, 0.185